Calculated geometry (isolated molecules, Å, at the energy minimum)

CC(C)COC(=N)CP(C)C, C8H18NOP

29
CC(C)COC(=N)CP(C)C C8H18NOP
P 1.282 -0.982 -2.828
C -0.804 0.528 1.080
H 1.745 0.516 -0.922
C -0.427 1.241 3.419
H -1.495 1.406 3.578
H -1.858 -1.088 3.076
H -0.323 -1.485 3.849
C -0.201 0.124 2.408
H 0.266 0.448 -4.512
C -0.784 -1.191 2.907
N -1.564 0.783 -1.430
H -0.303 -2.261 -1.526
C -0.382 -1.317 -2.063
H 0.874 -0.001 2.256
H 0.518 1.359 -3.002
C -0.883 -0.253 -1.141
C 0.944 0.612 -3.674
H 0.012 2.181 3.084
H 0.015 0.984 4.381
O -0.470 -0.480 0.119
H -0.631 -1.990 2.184
C 2.220 -0.350 -1.383
H -1.079 -1.456 -2.890
H 3.217 -0.070 -1.722
H -1.891 0.616 1.145
H 1.882 0.991 -4.077
H -0.416 1.488 0.736
H 2.321 -1.136 -0.636
H -1.785 0.782 -2.420

Rotational constants (GHz): 1.769, 0.441, 0.421

c1cnc2c(c1)CCCCO2, C9H11NO

22
c1cnc2c(c1)CCCCO2 C9H11NO
C 0.736 -0.708 -1.935
H 3.941 -0.880 -0.899
C 2.119 -0.812 -2.039
C -1.857 0.789 0.098
H -1.806 -0.651 -1.504
H -1.677 -1.350 0.103
C 1.006 -0.540 0.416
C 0.141 -0.580 -0.688
H 0.451 1.632 1.453
H -2.093 0.087 2.117
H 0.114 -0.740 -2.821
O 0.495 -0.421 1.675
C -0.111 0.843 1.961
H -1.985 1.835 1.974
C 2.864 -0.789 -0.872
H 0.010 0.978 3.034
C -1.579 0.895 1.592
H -2.935 0.854 -0.061
H 2.604 -0.914 -2.998
H -1.407 1.636 -0.426
C -1.350 -0.515 -0.522
N 2.321 -0.648 0.343

Rotational constants (GHz): 2.246, 0.967, 0.727

O=CC1=CCCS1(=O)=O, C5H6O3S

15
O=CC1=CCCS1(=O)=O C5H6O3S
C 0.769 -0.562 0.107
O 2.883 -1.563 -0.187
O -1.528 -1.580 0.809
S -0.698 -0.443 1.077
H -0.341 2.034 -1.444
C -1.314 0.988 0.192
C 0.695 0.213 -0.976
O -0.374 -0.110 2.432
H 1.489 0.239 -1.710
C 1.877 -1.472 0.477
H -1.165 0.568 -1.940
H -2.391 0.880 0.103
C -0.567 1.013 -1.143
H -1.071 1.852 0.806
H 1.737 -2.058 1.396

Rotational constants (GHz): 2.153, 1.320, 0.986

CC(C)[C@@H]1C[C@@H](Cl)CC[C@@H]1C(=O)O, C10H17ClO2

30
CC(C)[C@@H]1C[C@@H](Cl)CC[C@@H]1C(=O)O C10H17ClO2
C -2.349 -1.650 0.360
C -1.685 -0.367 -0.136
O 0.069 2.231 1.151
C -2.226 -0.026 -1.523
C 0.106 2.033 -0.039
H -1.910 -0.778 -2.250
H 0.097 -0.075 1.962
H -1.891 0.948 -1.876
H 3.658 0.185 0.730
H 0.107 -1.310 -0.816
C 2.577 0.313 0.741
H 2.527 1.567 -1.014
H 2.371 -0.149 -1.343
C 2.071 0.643 -0.655
H -2.129 -1.856 1.405
H -3.315 -0.013 -1.511
H -0.018 -1.793 1.579
C -0.152 -0.489 -0.138
H -2.016 -2.505 -0.233
H 2.247 -1.133 2.305
C 0.396 -0.844 1.246
O -0.219 2.996 -0.928
H 0.263 0.856 -1.770
C 0.538 0.759 -0.722
H -3.432 -1.576 0.260
H -0.446 3.777 -0.406
Cl 2.466 -2.383 0.355
H -1.957 0.443 0.551
C 1.912 -0.935 1.290
H 2.342 1.130 1.427

Rotational constants (GHz): 0.871, 0.579, 0.420

C=C([SiH3])CO/C=C/C, C6H12OSi

20
C=C([SiH3])CO/C=C/C C6H12OSi
H -3.738 1.265 -1.796
H -1.209 0.764 -1.577
H -2.171 1.260 1.300
H 2.323 -2.745 -1.245
H 3.537 -0.694 -1.197
H 3.918 -2.344 0.524
O -0.464 0.245 0.998
C 1.668 -1.057 2.058
H -3.644 2.192 -0.300
H 0.913 -0.626 2.701
H -0.079 -0.964 -0.621
C 1.583 -0.967 0.726
C -1.848 1.125 -0.784
C -1.541 0.904 0.496
Si 2.904 -1.724 -0.347
H 2.498 -1.565 2.529
H 0.824 0.551 -0.576
C -3.082 1.878 -1.178
C 0.443 -0.268 0.046
H -2.834 2.769 -1.755

Rotational constants (GHz): 4.190, 0.649, 0.569

C=C([SiH3])CO/C=C\C, C6H12OSi

20
C=C([SiH3])CO/C=C\C C6H12OSi
H -1.900 -0.403 -0.544
H 1.969 1.294 -2.537
Si -1.578 0.899 -1.157
H -0.575 -2.067 3.258
C 0.981 -0.851 0.765
H 0.353 1.065 -3.398
C 1.038 1.354 -0.007
H 2.116 1.255 -0.178
H 0.843 2.343 0.405
C 0.268 1.156 -1.284
C 0.355 -1.878 1.335
H 1.830 -0.981 0.103
H -2.137 0.951 -2.523
O 0.617 0.446 1.005
H -1.647 -2.382 1.903
C 0.893 1.168 -2.466
H -1.172 -0.723 2.285
C -0.825 -1.752 2.244
H 0.750 -2.862 1.124
H -2.178 1.969 -0.334

Rotational constants (GHz): 2.497, 1.056, 0.872